Proton affinities (computed, isolated molecules, 298.15 K, ±0.6 kcal/mol):

CCNS(=O)(=O)c1cccc(C2CC2)c1:

ion formed	atom	proton affinity (kcal/mol)
CCNS(=O)(=[OH+])c1cccc(C2CC2)c1	O	200.4

CN(C)C1CC(=O)NC1=O:

ion formed	atom	proton affinity (kcal/mol)
C[NH+](C)C1CC(=O)NC1=O	N	220.1
CN(C)C1CC(=O)NC1=[OH+]	O	204.0
CN(C)C1CC(=[OH+])NC1=O	O	198.2